Reaction energies, computed (isolated molecules, 298.15 K, machine-learned potential, ±3 kJ/mol)

{"reaction": "CC(C)c1cccnc1C(C)C + ClCl = CC(C)c1nccc(Cl)c1C(C)C + Cl", "type": "chlorination of the aromatic ring", "reaction_enthalpy_kj_per_mol": -113, "delta_g_kj_per_mol": -111}
{"reaction": "CC(C)c1cccnc1C=O + ClCl = CC(C)c1c(Cl)ccnc1C=O + Cl", "type": "chlorination of the aromatic ring", "reaction_enthalpy_kj_per_mol": -105, "delta_g_kj_per_mol": -104}
{"reaction": "CC(C)c1cccnc1CO + ClCl = CC(C)c1cc(Cl)cnc1CO + Cl", "type": "chlorination of the aromatic ring", "reaction_enthalpy_kj_per_mol": -119, "delta_g_kj_per_mol": -117}
{"reaction": "CC(C)c1cccnc1Cc1ccccc1 + C = CC + CCc1cccnc1Cc1ccccc1", "type": "exchange of groups with methane", "reaction_enthalpy_kj_per_mol": 15, "delta_g_kj_per_mol": 10}